**Conformers (calculated, gas phase, atoms numbered as in the SMILES, hydrogens last, ±0.1 kcal/mol)**

OCCc1ccc(Cc2ccccc2)cc1:

| conformer | shape | ΔE (kcal/mol) |
| --- | --- | --- |
| 1 | H17-O1-C2-C3 -59°; O1-C2-C3-C4 62°; C2-C3-C4-C5 83°; C6-C7-C8-C9 -121°; C7-C8-C9-C10 62° | 0.00 |
| 2 | H17-O1-C2-C3 57°; O1-C2-C3-C4 -62°; C2-C3-C4-C5 -81°; C6-C7-C8-C9 -61°; C7-C8-C9-C10 117° | 0.01 |
| 3 | H17-O1-C2-C3 -60°; O1-C2-C3-C4 62°; C2-C3-C4-C5 -96°; C6-C7-C8-C9 105°; C7-C8-C9-C10 -75° | 0.13 |
| 4 | H17-O1-C2-C3 -180°; O1-C2-C3-C4 -179°; C2-C3-C4-C5 -96°; C6-C7-C8-C9 118°; C7-C8-C9-C10 -58° | 1.25 |
| 5 | H17-O1-C2-C3 -180°; O1-C2-C3-C4 -180°; C2-C3-C4-C5 -88°; C6-C7-C8-C9 -61°; C7-C8-C9-C10 118° | 1.27 |

OCCc1ccc(O)cc1:

| conformer | shape | ΔE (kcal/mol) |
| --- | --- | --- |
| 1 | H11-O1-C2-C3 57°; O1-C2-C3-C4 -62°; C2-C3-C4-C5 96°; C6-C7-O8-H18 1° | 0.00 |
| 2 | H11-O1-C2-C3 -180°; O1-C2-C3-C4 180°; C2-C3-C4-C5 -91°; C6-C7-O8-H18 0° | 1.25 |
| 3 | H11-O1-C2-C3 64°; O1-C2-C3-C4 178°; C2-C3-C4-C5 -87°; C6-C7-O8-H18 0° | 1.34 |
| 4 | H11-O1-C2-C3 -173°; O1-C2-C3-C4 68°; C2-C3-C4-C5 -81°; C6-C7-O8-H18 0° | 1.56 |
| 5 | H11-O1-C2-C3 69°; O1-C2-C3-C4 72°; C2-C3-C4-C5 124°; C6-C7-O8-H18 -179° | 2.51 |

OCCc1ccc(OC(F)(F)F)cc1:

| conformer | shape | ΔE (kcal/mol) |
| --- | --- | --- |
| 1 | H15-O1-C2-C3 63°; O1-C2-C3-C4 -62°; C2-C3-C4-C5 -87°; C6-C7-O8-C9 -92°; C7-O8-C9-F10 -61° | 0.00 |
| 2 | H15-O1-C2-C3 -179°; O1-C2-C3-C4 180°; C2-C3-C4-C5 -90°; C6-C7-O8-C9 0°; C7-O8-C9-F10 -61° | 1.43 |
| 3 | H15-O1-C2-C3 174°; O1-C2-C3-C4 -67°; C2-C3-C4-C5 -100°; C6-C7-O8-C9 -2°; C7-O8-C9-F10 -60° | 1.48 |
| 4 | H15-O1-C2-C3 172°; O1-C2-C3-C4 -67°; C2-C3-C4-C5 -97°; C6-C7-O8-C9 177°; C7-O8-C9-F10 -59° | 1.52 |
| 5 | H15-O1-C2-C3 -65°; O1-C2-C3-C4 -177°; C2-C3-C4-C5 -91°; C6-C7-O8-C9 -1°; C7-O8-C9-F10 -179° | 1.63 |

OCc1ccc(-c2ccc(F)cc2)cc1:

| conformer | shape | ΔE (kcal/mol) |
| --- | --- | --- |
| 1 | H16-O1-C2-C3 -55°; O1-C2-C3-C4 -47°; C5-C6-C7-C8 -142° | 0.00 |
| 2 | H16-O1-C2-C3 -174°; O1-C2-C3-C4 -161°; C5-C6-C7-C8 -39° | 0.91 |

OCc1ccc(-c2ccccc2)cc1:

| conformer | shape | ΔE (kcal/mol) |
| --- | --- | --- |
| 1 | H15-O1-C2-C3 54°; O1-C2-C3-C4 -132°; C5-C6-C7-C8 -39° | 0.00 |
| 2 | H15-O1-C2-C3 174°; O1-C2-C3-C4 161°; C5-C6-C7-C8 -141° | 0.99 |

OCc1ccc(B(O)O)cc1:

| conformer | shape | ΔE (kcal/mol) |
| --- | --- | --- |
| 1 | H12-O1-C2-C3 59°; O1-C2-C3-C4 -142°; C5-C6-B7-O8 5°; C6-B7-O8-H17 -179°; C6-B7-O9-H18 1° | 0.00 |
| 2 | H12-O1-C2-C3 -180°; O1-C2-C3-C4 85°; C5-C6-B7-O8 -3°; C6-B7-O8-H17 -1°; C6-B7-O9-H18 179° | 1.49 |
| 3 | H12-O1-C2-C3 59°; O1-C2-C3-C4 -140°; C5-C6-B7-O8 -29°; C6-B7-O8-H17 -5°; C6-B7-O9-H18 -5° | 2.65 |
| 4 | H12-O1-C2-C3 180°; O1-C2-C3-C4 92°; C5-C6-B7-O8 0°; C6-B7-O8-H17 180°; C6-B7-O9-H18 179° | 3.57 |